# Computed proton affinities of O=C1CC(Br)CN1Br (isolated molecules, 298.15 K, from a machine-learned potential, ±0.5 kcal/mol)

| ion formed | atom | proton affinity (kcal/mol) |
| --- | --- | --- |
| [OH+]=C1CC(Br)CN1Br | O | 206.0 |